Calculated bond lengths and angles (gas phase, atoms numbered as in the SMILES, hydrogens last)

CSCCCCCC(C)(C)C:

bond: length (Å)
C1-S2: 1.800
S2-C3: 1.805
C3-C4: 1.520
C4-C5: 1.523
C5-C6: 1.523
C6-C7: 1.523
C7-C8: 1.535
C8-C9: 1.527
C8-C10: 1.527
C8-C11: 1.528
C1-H12: 1.087
C1-H13: 1.089
C1-H14: 1.087
C3-H15: 1.092
C3-H16: 1.091
C4-H17: 1.092
C4-H18: 1.093
C5-H19: 1.094
C5-H20: 1.094
C6-H21: 1.093
C6-H22: 1.093
C7-H23: 1.095
C7-H24: 1.095
C9-H25: 1.091
C9-H26: 1.091
C9-H27: 1.091
C10-H28: 1.091
C10-H29: 1.090
C10-H30: 1.092
C11-H31: 1.090
C11-H32: 1.091
C11-H33: 1.092

angle: value (degrees)
C1-S2-C3: 100.0
S2-C3-C4: 114.9
C3-C4-C5: 112.1
C4-C5-C6: 112.7
C5-C6-C7: 112.2
C6-C7-C8: 116.5
C7-C8-C9: 108.0
C7-C8-C10: 110.8
C7-C8-C11: 110.8
C9-C8-C10: 108.8
C9-C8-C11: 108.8
C10-C8-C11: 109.5

COC(=O)c1cscc1S(C)(=O)=O:

bond: length (Å)
C1-O2: 1.434
O2-C3: 1.338
C3=O4: 1.206
C3-C5: 1.480
C5:C6: 1.368
C6:S7: 1.705
S7:C8: 1.705
C8:C9: 1.366
C9-S10: 1.767
S10-C11: 1.761
S10=O12: 1.430
S10=O13: 1.435
C9:C5: 1.432
C1-H14: 1.086
C1-H15: 1.083
C1-H16: 1.087
C6-H17: 1.076
C8-H18: 1.077
C11-H19: 1.088
C11-H20: 1.085
C11-H21: 1.086

angle: value (degrees)
C1-O2-C3: 114.2
O2-C3-O4: 123.8
O2-C3-C5: 111.5
O4-C3-C5: 124.7
C3-C5-C6: 122.6
C3-C5-C9: 125.8
C6-C5-C9: 111.5
C5-C6-S7: 112.1
C6-S7-C8: 92.2
S7-C8-C9: 111.7
C8-C9-S10: 118.8
C8-C9-C5: 112.5
S10-C9-C5: 128.0
C9-S10-C11: 105.2